Conformers, computed (gas phase, atoms numbered as in the SMILES, hydrogens last, from a machine-learned potential, ±0.4 kJ/mol)

CSC[C@H](C[C@H]1SC[C@@H]2NC[C@@H](C(C)=O)[C@@H]12)S(N)(=O)=O

{"conformer": "1", "shape": "C1-S2-C3-C4 91°; S2-C3-C4-C5 45°; C3-C4-C5-C6 56°; C4-C5-C6-S7 57°; C11-C12-C13-C14 -136°", "delta_e_kj_per_mol": 0.00}
{"conformer": "2", "shape": "C1-S2-C3-C4 -69°; S2-C3-C4-C5 -80°; C3-C4-C5-C6 67°; C4-C5-C6-S7 51°; C11-C12-C13-C14 -134°", "delta_e_kj_per_mol": 3.04}
{"conformer": "3", "shape": "C1-S2-C3-C4 -170°; S2-C3-C4-C5 51°; C3-C4-C5-C6 54°; C4-C5-C6-S7 57°; C11-C12-C13-C14 -136°", "delta_e_kj_per_mol": 5.70}
{"conformer": "4", "shape": "C1-S2-C3-C4 -66°; S2-C3-C4-C5 -59°; C3-C4-C5-C6 96°; C4-C5-C6-S7 58°; C11-C12-C13-C14 -147°", "delta_e_kj_per_mol": 12.02}
{"conformer": "5", "shape": "C1-S2-C3-C4 -169°; S2-C3-C4-C5 -82°; C3-C4-C5-C6 67°; C4-C5-C6-S7 54°; C11-C12-C13-C14 -141°", "delta_e_kj_per_mol": 15.89}

CSC[C@](CCNCNc1nccnn1)(SC)c1nonc1Cl

{"conformer": "1", "shape": "C1-S2-C3-C4 -88°; S2-C3-C4-C5 -54°; C3-C4-C5-C6 -61°; C4-C5-C6-N7 72°; C5-C6-N7-C8 79°", "delta_e_kj_per_mol": 0.00}
{"conformer": "2", "shape": "C1-S2-C3-C4 -167°; S2-C3-C4-C5 60°; C3-C4-C5-C6 49°; C4-C5-C6-N7 56°; C5-C6-N7-C8 82°", "delta_e_kj_per_mol": 2.78}
{"conformer": "3", "shape": "C1-S2-C3-C4 76°; S2-C3-C4-C5 37°; C3-C4-C5-C6 62°; C4-C5-C6-N7 -177°; C5-C6-N7-C8 86°", "delta_e_kj_per_mol": 8.14}
{"conformer": "4", "shape": "C1-S2-C3-C4 96°; S2-C3-C4-C5 -163°; C3-C4-C5-C6 -54°; C4-C5-C6-N7 175°; C5-C6-N7-C8 -87°", "delta_e_kj_per_mol": 13.40}
{"conformer": "5", "shape": "C1-S2-C3-C4 -84°; S2-C3-C4-C5 -55°; C3-C4-C5-C6 -168°; C4-C5-C6-N7 -180°; C5-C6-N7-C8 -85°", "delta_e_kj_per_mol": 17.64}

CSC[C@H](CN)OC(=O)N[C@@](F)(NB(O)O)c1nnon1

{"conformer": "1", "shape": "C1-S2-C3-C4 -79°; S2-C3-C4-C5 -77°; C3-C4-C5-N6 -59°; C4-C5-N6-H30 170°; C3-C4-O7-C8 -79°; hydrogen bond O15-H···N18 2.00 Å", "delta_e_kj_per_mol": 0.00}
{"conformer": "2", "shape": "C1-S2-C3-C4 70°; S2-C3-C4-C5 172°; C3-C4-C5-N6 62°; C4-C5-N6-H30 -84°; C3-C4-O7-C8 -98°; hydrogen bond N13-H···O9 2.04 Å", "delta_e_kj_per_mol": 1.60}
{"conformer": "3", "shape": "C1-S2-C3-C4 -171°; S2-C3-C4-C5 -175°; C3-C4-C5-N6 -180°; C4-C5-N6-H30 59°; C3-C4-O7-C8 -107°; hydrogen bond N13-H···O9 2.25 Å", "delta_e_kj_per_mol": 12.70}
{"conformer": "4", "shape": "C1-S2-C3-C4 -179°; S2-C3-C4-C5 -172°; C3-C4-C5-N6 -46°; C4-C5-N6-H30 -170°; C3-C4-O7-C8 -156°; hydrogen bond O16-H···N6 1.97 Å", "delta_e_kj_per_mol": 18.36}
{"conformer": "5", "shape": "C1-S2-C3-C4 -165°; S2-C3-C4-C5 -173°; C3-C4-C5-N6 177°; C4-C5-N6-H30 -69°; C3-C4-O7-C8 -114°", "delta_e_kj_per_mol": 25.38}

CSC[C@H](c1cnoc1)[C@]1(Cl)[C@@H](O)[C@H](O)O[C@@]1(S)CN

{"conformer": "1", "shape": "C1-S2-C3-C4 -179°; S2-C3-C4-C5 -144°; C3-C4-C5-C6 125°; C3-C4-C10-Cl11 62°; C10-C12-O13-H30 -90°", "delta_e_kj_per_mol": 0.00}
{"conformer": "2", "shape": "C1-S2-C3-C4 77°; S2-C3-C4-C5 -143°; C3-C4-C5-C6 -51°; C3-C4-C10-Cl11 66°; C10-C12-O13-H30 54°", "delta_e_kj_per_mol": 4.11}
{"conformer": "3", "shape": "C1-S2-C3-C4 -178°; S2-C3-C4-C5 -65°; C3-C4-C5-C6 125°; C3-C4-C10-Cl11 58°; C10-C12-O13-H30 -175°", "delta_e_kj_per_mol": 9.30}
{"conformer": "4", "shape": "C1-S2-C3-C4 -69°; S2-C3-C4-C5 -63°; C3-C4-C5-C6 -24°; C3-C4-C10-Cl11 -75°; C10-C12-O13-H30 50°", "delta_e_kj_per_mol": 12.34}
{"conformer": "5", "shape": "C1-S2-C3-C4 91°; S2-C3-C4-C5 -66°; C3-C4-C5-C6 -60°; C3-C4-C10-Cl11 62°; C10-C12-O13-H30 -175°", "delta_e_kj_per_mol": 19.77}

CSC[C@H](c1cnoc1)[C@]1(Cl)[C@@H](O)[C@@H](O)O[C@]1(S)CN

{"conformer": "1", "shape": "C1-S2-C3-C4 -79°; S2-C3-C4-C5 -75°; C3-C4-C5-C6 -72°; C3-C4-C10-Cl11 58°; C10-C12-O13-H30 92°; hydrogen bond O13-H···O15 2.11 Å", "delta_e_kj_per_mol": 0.00}
{"conformer": "2", "shape": "C1-S2-C3-C4 -78°; S2-C3-C4-C5 -76°; C3-C4-C5-C6 -79°; C3-C4-C10-Cl11 58°; C10-C12-O13-H30 74°", "delta_e_kj_per_mol": 0.67}
{"conformer": "3", "shape": "C1-S2-C3-C4 -166°; S2-C3-C4-C5 -61°; C3-C4-C5-C6 -63°; C3-C4-C10-Cl11 61°; C10-C12-O13-H30 92°; hydrogen bond O13-H···O15 2.09 Å", "delta_e_kj_per_mol": 1.67}
{"conformer": "4", "shape": "C1-S2-C3-C4 94°; S2-C3-C4-C5 -61°; C3-C4-C5-C6 99°; C3-C4-C10-Cl11 59°; C10-C12-O13-H30 78°; hydrogen bond O13-H···O15 2.12 Å", "delta_e_kj_per_mol": 7.47}
{"conformer": "5", "shape": "C1-S2-C3-C4 57°; S2-C3-C4-C5 -155°; C3-C4-C5-C6 87°; C3-C4-C10-Cl11 58°; C10-C12-O13-H30 -86°; hydrogen bond O15-H···O13 2.10 Å", "delta_e_kj_per_mol": 8.80}

CSCC1(C(F)(F)F)CCCCC1

{"conformer": "1", "shape": "C1-S2-C3-C4 -171°; S2-C3-C4-C5 -73°; C3-C4-C5-F6 -55°; C3 on C4 axial; C5 on C4 equatorial", "delta_e_kj_per_mol": 0.00}
{"conformer": "2", "shape": "C1-S2-C3-C4 -96°; S2-C3-C4-C5 -69°; C3-C4-C5-F6 -174°; C3 on C4 axial; C5 on C4 equatorial", "delta_e_kj_per_mol": 3.79}
{"conformer": "3", "shape": "C1-S2-C3-C4 -97°; S2-C3-C4-C5 67°; C3-C4-C5-F6 167°; C3 on C4 equatorial; C5 on C4 axial", "delta_e_kj_per_mol": 5.90}
{"conformer": "4", "shape": "C1-S2-C3-C4 171°; S2-C3-C4-C5 64°; C3-C4-C5-F6 49°; C3 on C4 equatorial; C5 on C4 axial", "delta_e_kj_per_mol": 7.60}
{"conformer": "5", "shape": "C1-S2-C3-C4 99°; S2-C3-C4-C5 71°; C3-C4-C5-F6 -65°; C3 on C4 equatorial; C5 on C4 axial", "delta_e_kj_per_mol": 10.74}